# Isomers, computed (isolated molecules, 298.15 K)

## C6H11NO3S (±0.9 kJ/mol)

{"isomer": "CC(=O)N[C@@H](C=O)C[S@@](C)=O", "delta_h_relative_to_the_lowest_isomer_listed_kj_per_mol": 0.0}
{"isomer": "CC(=O)N[C@@H](C=O)C[S@](C)=O", "delta_h_relative_to_the_lowest_isomer_listed_kj_per_mol": 0.4}

## C16H23NOS (±3 kJ/mol)

{"isomer": "O[C@@H](c1ccccc1)[C@@H]1CC[C@H]2CNCCS[C@@H]2C1", "delta_h_relative_to_the_lowest_isomer_listed_kj_per_mol": 0.0}
{"isomer": "c1ccc(OC[C@@]23CCCCC[C@@H]2CSCC3)nc1", "delta_h_relative_to_the_lowest_isomer_listed_kj_per_mol": 0.9}

## C10H7NO4 (±3 kJ/mol)

{"isomer": "O=C(O)c1ccc2c(C(=O)O)c[nH]c2c1", "delta_h_relative_to_the_lowest_isomer_listed_kj_per_mol": 0.0}
{"isomer": "NC(=O)c1cc2ccc(C(=O)O)cc2o1", "delta_h_relative_to_the_lowest_isomer_listed_kj_per_mol": 53.7}
{"isomer": "NC(=O)c1ccc2cc(C(=O)O)oc2c1", "delta_h_relative_to_the_lowest_isomer_listed_kj_per_mol": 72.2}
{"isomer": "NC(=O)c1ccc2coc(C(=O)O)c2c1", "delta_h_relative_to_the_lowest_isomer_listed_kj_per_mol": 114.5}
{"isomer": "COC(=O)c1cccc(C(=O)O)c1C#N", "delta_h_relative_to_the_lowest_isomer_listed_kj_per_mol": 129.9}
{"isomer": "CC(=O)c1cc2ccc([N+](=O)[O-])cc2o1", "delta_h_relative_to_the_lowest_isomer_listed_kj_per_mol": 433.2}
{"isomer": "CC(=O)c1ccc2cc([N+](=O)[O-])oc2c1", "delta_h_relative_to_the_lowest_isomer_listed_kj_per_mol": 460.9}
{"isomer": "O=[N+]([O-])c1ccc(-c2ccc(O)o2)cc1", "delta_h_relative_to_the_lowest_isomer_listed_kj_per_mol": 462.4}

## C12H16F3NO4 (±1.3 kJ/mol)

{"isomer": "CC(=O)N[C@@]1(C(C)=O)C[C@@H](OC(F)(F)F)[C@H](C)[C@H]1C=O", "delta_h_relative_to_the_lowest_isomer_listed_kj_per_mol": 0.0}
{"isomer": "CC(=O)N[C@@]1(C(C)=O)C[C@@H](OC(F)(F)F)[C@@H](C)[C@@H]1C=O", "delta_h_relative_to_the_lowest_isomer_listed_kj_per_mol": 4.1}
{"isomer": "CC(=O)N[C@@]1(C(C)=O)C[C@@H](OC(F)(F)F)[C@H](C)[C@@H]1C=O", "delta_h_relative_to_the_lowest_isomer_listed_kj_per_mol": 9.6}
{"isomer": "CC(=O)N[C@@]1(C(C)=O)C[C@@H](OC(F)(F)F)[C@@H](C)[C@H]1C=O", "delta_h_relative_to_the_lowest_isomer_listed_kj_per_mol": 14.3}

## C6H8N2 (±0.8 kJ/mol)

{"isomer": "C=CC/C=N/CC#N", "delta_h_relative_to_the_lowest_isomer_listed_kj_per_mol": 0.0}
{"isomer": "C=CC/C=N\\CC#N", "delta_h_relative_to_the_lowest_isomer_listed_kj_per_mol": 10.7}

## C17H24O (±3 kJ/mol)

{"isomer": "C=C[C@H](C[C@H](C=C)C(C)(C)C)Oc1ccccc1", "delta_h_relative_to_the_lowest_isomer_listed_kj_per_mol": 0.0}
{"isomer": "C=C[C@H](C[C@H](C=C)C(C)C)c1ccc(OC)cc1", "delta_h_relative_to_the_lowest_isomer_listed_kj_per_mol": 14.1}

## C7H11NO3 (±0.9 kJ/mol)

{"isomer": "COC(=O)/C=C(/C)NC(C)=O", "delta_h_relative_to_the_lowest_isomer_listed_kj_per_mol": 0.0}
{"isomer": "COC(=O)/C=C(\\C)NC(C)=O", "delta_h_relative_to_the_lowest_isomer_listed_kj_per_mol": 28.9}

## C13H14O2 (±1 kJ/mol)

{"isomer": "O=C[C@@H]1CCC(=O)[C@@H](c2ccccc2)C1", "delta_h_relative_to_the_lowest_isomer_listed_kj_per_mol": 0.0}
{"isomer": "O=C[C@@H]1CCC(=O)[C@H](c2ccccc2)C1", "delta_h_relative_to_the_lowest_isomer_listed_kj_per_mol": 1.2}